# Conformers, computed (gas phase, atoms numbered as in the SMILES, hydrogens last, from a machine-learned potential, ±0.1 kcal/mol)

## C=CC[C@]1(N)C[C@H](Nc2ccn[nH]2)C[C@@]1([C@@H](C)C(=O)OC)P(C)C

{"conformer": "1", "shape": "C1-C2-C3-C4 -111°; C2-C3-C4-N5 58°; C3-C4-N5-H30 68°; C6-C7-N8-C9 170°; C7-N8-C9-C10 2°", "energy_above_the_lowest_kcal_per_mol": 0.00}
{"conformer": "2", "shape": "C1-C2-C3-C4 -109°; C2-C3-C4-N5 60°; C3-C4-N5-H30 -57°; C6-C7-N8-C9 179°; C7-N8-C9-C10 152°", "energy_above_the_lowest_kcal_per_mol": 0.36}
{"conformer": "3", "shape": "C1-C2-C3-C4 -110°; C2-C3-C4-N5 63°; C3-C4-N5-H30 -62°; C6-C7-N8-C9 170°; C7-N8-C9-C10 0°", "energy_above_the_lowest_kcal_per_mol": 0.63}
{"conformer": "4", "shape": "C1-C2-C3-C4 126°; C2-C3-C4-N5 -46°; C3-C4-N5-H30 -62°; C6-C7-N8-C9 -62°; C7-N8-C9-C10 24°", "energy_above_the_lowest_kcal_per_mol": 1.39}
{"conformer": "5", "shape": "C1-C2-C3-C4 124°; C2-C3-C4-N5 64°; C3-C4-N5-H30 63°; C6-C7-N8-C9 164°; C7-N8-C9-C10 -124°", "energy_above_the_lowest_kcal_per_mol": 1.74}

## C=CC[C@]1(N)C[C@@H](Nc2ccn[nH]2)C[C@]1([C@@H](C)C(=O)OC)P(C)C

{"conformer": "1", "shape": "C1-C2-C3-C4 -116°; C2-C3-C4-N5 62°; C3-C4-N5-H30 -34°; C6-C7-N8-C9 -89°; C7-N8-C9-C10 15°; hydrogen bond N8-H···O19 2.21 Å", "energy_above_the_lowest_kcal_per_mol": 0.00}
{"conformer": "2", "shape": "C1-C2-C3-C4 -111°; C2-C3-C4-N5 63°; C3-C4-N5-H30 -47°; C6-C7-N8-C9 -174°; C7-N8-C9-C10 3°", "energy_above_the_lowest_kcal_per_mol": 0.35}
{"conformer": "3", "shape": "C1-C2-C3-C4 -111°; C2-C3-C4-N5 58°; C3-C4-N5-H30 62°; C6-C7-N8-C9 177°; C7-N8-C9-C10 -133°", "energy_above_the_lowest_kcal_per_mol": 1.27}
{"conformer": "4", "shape": "C1-C2-C3-C4 -114°; C2-C3-C4-N5 62°; C3-C4-N5-H30 -41°; C6-C7-N8-C9 -74°; C7-N8-C9-C10 1°", "energy_above_the_lowest_kcal_per_mol": 1.73}
{"conformer": "5", "shape": "C1-C2-C3-C4 -112°; C2-C3-C4-N5 62°; C3-C4-N5-H30 -43°; C6-C7-N8-C9 -169°; C7-N8-C9-C10 149°", "energy_above_the_lowest_kcal_per_mol": 1.77}